## Calculated electron affinities of radicals (gas phase, 298.15 K, from a machine-learned potential, ±0.5 kcal/mol)

radical	anion	electron affinity (kcal/mol)
O=C1[CH]CC(F)CC1S	O=C1[CH-]CC(F)CC1S	54.1
O=C1CCC(F)C[C]1S	O=C1CCC(F)C[C-]1S	43.8
O=C1CCC(F)CC1[S]	O=C1CCC(F)CC1[S-]	64.8
Cc1ccc(COC(=O)O[CH]C(N)=O)cc1	Cc1ccc(COC(=O)O[CH-]C(N)=O)cc1	37.0
Cc1ccc(COC(=O)OCC([NH])=O)cc1	Cc1ccc(COC(=O)OCC([NH-])=O)cc1	77.6